Dissociation curves (calculated, gas phase, molecules kept rigid in the shapes that they have in contact, zero with the same shapes far apart, ±0.4 kJ/mol)

acetamide (CC(N)=O) and 2-hydroxypyridine (Oc1ccccn1), O···H

distance (Å),energy (kJ/mol)
1.29,-15
1.49,-60
1.69,-70
1.89,-65
2.09,-56
2.39,-41
2.69,-29
3.19,-16
3.69,-9
4.69,-4
5.69,-2
7.69,0

C=CP and dimethylamine (CNC), P···N

distance (Å),energy (kJ/mol)
2.87,-9
3.07,-15
3.27,-16
3.47,-15
3.67,-13
3.97,-11
4.27,-8
4.77,-5
5.27,-3
6.27,-1
7.27,-1
9.27,0

F[C@@H]1COCO1 and dimethyl sulfide (CSC), C···S

distance (Å),energy (kJ/mol)
3.28,-9
3.48,-18
3.68,-20
3.88,-19
4.08,-17
4.38,-13
4.68,-10
5.18,-6
5.68,-4
6.68,-2
7.68,-1
9.68,0